## Electron affinities of radicals (calculated, gas phase, 298.15 K, machine-learned potential, ±3 kJ/mol)

radical: anion | electron affinity (kJ/mol)
Cc1ccc(CO[O])cc1: Cc1ccc(CO[O-])cc1 | 143.3
CCOC(F)(F)[Si](C)([CH]C#N)c1cc(F)sn1: CCOC(F)(F)[Si](C)([CH-]C#N)c1cc(F)sn1 | 264.0
N#C[C](Cc1ccc(C#N)cc1)C(=O)O: N#Cc1ccc(C[C-](C#N)C(=O)O)cc1 | 310.2
[NH]C(=O)C=CC(=O)OCc1ccc(F)cc1: [NH-]C(=O)C=CC(=O)OCc1ccc(F)cc1 | 323.5
[O]B(O)c1cc(F)co1: [O-]B(O)c1cc(F)co1 | 342.9
N#Cc1ccc(CC(C#N)C([O])=O)cc1: N#Cc1ccc(CC(C#N)C(=O)[O-])cc1 | 436.9